# Calculated vibrations (isolated molecules, harmonic)

## NC(=O)[C@@H](Cl)CCS, C4H8ClNOS

Vibrational wavenumbers, cm⁻¹: 33, 46, 112, 185, 229, 242, 281, 299, 357, 412, 442, 544, 614, 668, 692, 751, 793, 891, 928, 989, 1055, 1103, 1118, 1195, 1219, 1280, 1303, 1339, 1389, 1399, 1478, 1481, 1616, 1760, 2698, 3041, 3074, 3099, 3115, 3129, 3606, 3746
Zero-point energy: 321.5 kJ/mol
Entropy at 298.15 K (vibrations below 60 cm^-1 counted as 60): 409.2 J/(mol K)
Rotational constants (GHz): 2.111, 0.852, 0.681

## NC(=O)CC[C@@H](Cl)c1ccccc1, C10H12ClNO

Vibrational wavenumbers, cm⁻¹: 21, 26, 34, 89, 93, 182, 199, 203, 279, 298, 305, 408, 416, 466, 507, 534, 590, 622, 634, 640, 695, 710, 771, 807, 842, 858, 898, 933, 983, 989, 1006, 1019, 1043, 1050, 1089, 1099, 1124, 1173, 1196, 1200, 1232, 1234, 1284, 1305, 1332, 1345, 1368, 1405, 1431, 1465, 1471, 1490, 1533, 1630, 1635, 1654, 1763, 3049, 3056, 3095, 3107, 3126, 3175, 3181, 3190, 3199, 3209, 3610, 3751
Zero-point energy: 534.5 kJ/mol
Entropy at 298.15 K (vibrations below 60 cm^-1 counted as 60): 474.9 J/(mol K)
Rotational constants (GHz): 1.360, 0.379, 0.330

## N[C@@H](Cl)CCC=O, C4H8ClNO

Vibrational wavenumbers, cm⁻¹: 44, 125, 136, 234, 261, 329, 371, 389, 471, 564, 673, 734, 817, 877, 915, 962, 1060, 1093, 1175, 1204, 1226, 1266, 1324, 1380, 1396, 1422, 1452, 1453, 1474, 1674, 1780, 2935, 3035, 3049, 3077, 3103, 3163, 3526, 3620
Zero-point energy: 321.7 kJ/mol
Entropy at 298.15 K (vibrations below 60 cm^-1 counted as 60): 372.0 J/(mol K)
Rotational constants (GHz): 3.122, 1.369, 1.195

## N[C@@H](Cl)CCCCO, C5H12ClNO

Vibrational wavenumbers, cm⁻¹: 41, 64, 102, 136, 182, 255, 276, 316, 338, 356, 396, 510, 560, 635, 752, 816, 850, 899, 923, 963, 1054, 1080, 1095, 1111, 1143, 1184, 1217, 1255, 1285, 1301, 1331, 1344, 1386, 1394, 1421, 1423, 1439, 1480, 1485, 1514, 1516, 1674, 3009, 3026, 3036, 3045, 3055, 3083, 3096, 3103, 3131, 3534, 3622, 3844
Zero-point energy: 461.1 kJ/mol
Entropy at 298.15 K (vibrations below 60 cm^-1 counted as 60): 414.7 J/(mol K)
Rotational constants (GHz): 3.087, 0.656, 0.619